Calculated reaction energies (gas phase, 298.15 K, ±0.04 eV)

reaction                                                                                                 ΔH (eV)  Gibbs energy of reaction (eV)
COc1cccc(C(C)(C)C)c1C#N + chlorine, ClCl → CC(C)(C)c1cccc(OCCl)c1C#N + hydrogen chloride, Cl             -1.275   -1.236
COc1cccc(C(C)(C)C)c1C#N + nitric acid, O[N+](=O)[O-] → COc1c([N+](=O)[O-])ccc(C(C)(C)C)c1C#N + water, O  -0.976   -0.923
COc1cccc(C(C)(C)C)c1C#N + chlorine, ClCl → COc1ccc(Cl)c(C(C)(C)C)c1C#N + hydrogen chloride, Cl           -0.829   -0.797
COc1cccc(C(C)(C)C)c1C#N + chlorine, ClCl → COc1c(Cl)ccc(C(C)(C)C)c1C#N + hydrogen chloride, Cl           -1.096   -1.092
CCC(O)=CC(=O)Cc1cccs1 + chlorine, ClCl → O=C(C=C(O)CCCl)Cc1cccs1 + hydrogen chloride, Cl                 -1.199   -1.170
CCC(O)=CC(=O)Cc1cccs1 + water, O → CCC(O)(O)CC(=O)Cc1cccs1                                               -0.206   0.290
CCC(O)=CC(=O)Cc1cccs1 + hydroxylamine, NO → CCC(O)=CC(Cc1cccs1)=NO + water, O                            -0.275   -0.206
CCC(O)=CC(=O)Cc1cccs1 + nitric acid, O[N+](=O)[O-] → CCC(O)=CC(=O)Cc1cc([N+](=O)[O-])cs1 + water, O      -1.251   -1.173